Enthalpies of homolysis (computed, isolated molecules, 298.15 K, some bonds left out, from a machine-learned potential, ±0.02 eV):

**CC(=O)c1cnnn1C**

bond	radicals formed	enthalpy of homolysis (eV)
C-C	[CH3] + Cn1nncc1[C]=O	3.790
C-C	C[C]=O + Cn1[c]cnn1	4.645
C-N	CC(=O)C1=CN=N[N]1 + [CH3]	4.167
C-H	[CH2]C(=O)c1cnnn1C + [H]	4.187
C-H	CC(=O)c1[c]nnn1C + [H]	5.143
C-H	[CH2]n1nncc1C(C)=O + [H]	4.139

**COC1(F)CCC1(O)O**

bond	radicals formed	enthalpy of homolysis (eV)
C-O	C[O] + OC1(O)CC[C]1F	4.201
C-F	CO[C]1CCC1(O)O + [F]	5.167
C-O	COC1(F)CC[C]1O + [OH]	4.380
C-H	[CH2]OC1(F)CCC1(O)O + [H]	4.305
C-H	COC1(F)[CH]CC1(O)O + [H]	4.438
C-H	COC1(F)C[CH]C1(O)O + [H]	4.481

**CC(=O)NC1COCC1P(C)C**

bond	radicals formed	enthalpy of homolysis (eV)
C-C	[CH3] + CP(C)C1COCC1N[C]=O	3.849
C-N	C[C]=O + CP(C)C1COCC1[NH]	4.210
C-N	CC([NH])=O + CP(C)C1[CH]COC1	4.144
C-P	CC(=O)NC1[CH]COC1 + C[P]C	3.150
C-P	C[P]C1COCC1NC(C)=O + [CH3]	3.233
C-H	[CH2]C(=O)NC1COCC1P(C)C + [H]	4.265
N-H	CC(=O)[N]C1COCC1P(C)C + [H]	4.690
C-H	CC(=O)N[C]1COCC1P(C)C + [H]	4.047
C-H	CC(=O)NC1[CH]OCC1P(C)C + [H]	4.143
C-H	CC(=O)NC1CO[CH]C1P(C)C + [H]	4.028
C-H	CC(=O)NC1COC[C]1P(C)C + [H]	4.062
C-H	[CH2]P(C)C1COCC1NC(C)=O + [H]	4.224

**BrCOc1ccccc1**

bond	radicals formed	enthalpy of homolysis (eV)
C-Br	[Br] + [CH2]Oc1ccccc1	2.965
C-O	[CH2]Br + [O]c1ccccc1	2.873
C-O	[O]CBr + [c]1ccccc1	4.339
C-H	Br[CH]Oc1ccccc1 + [H]	4.214
C-H	BrCOc1[c]cccc1 + [H]	4.891
C-H	BrCOc1c[c]ccc1 + [H]	4.890
C-H	BrCOc1cc[c]cc1 + [H]	4.931

**CC(=O)c1cccc(CCO)c1**

bond	radicals formed	enthalpy of homolysis (eV)
C-C	[CH3] + O=[C]c1cccc(CCO)c1	3.690
C-C	C[C]=O + OCCc1c[c]ccc1	4.236
C-C	CC(=O)c1c[c]ccc1 + [CH2]CO	4.516
C-C	[CH2]c1cccc(C(C)=O)c1 + [CH2]O	3.283
C-O	[CH2]Cc1cccc(C(C)=O)c1 + [OH]	4.137
C-H	[CH2]C(=O)c1cccc(CCO)c1 + [H]	4.191
C-H	CC(=O)c1[c]ccc(CCO)c1 + [H]	4.863
C-H	CC(=O)c1c[c]cc(CCO)c1 + [H]	4.893
C-H	CC(=O)c1cc[c]c(CCO)c1 + [H]	4.899
C-H	CC(=O)c1cccc([CH]CO)c1 + [H]	3.890
C-H	CC(=O)c1cccc(C[CH]O)c1 + [H]	4.138
O-H	CC(=O)c1cccc(CC[O])c1 + [H]	4.583
C-H	CC(=O)c1[c]c(CCO)ccc1 + [H]	4.850

**C=CCC(=O)c1cccc(Br)c1**

bond	radicals formed	enthalpy of homolysis (eV)
C-C	[CH]=C + [CH2]C(=O)c1cccc(Br)c1	4.094
C-C	[CH2]C=C + O=[C]c1cccc(Br)c1	3.011
C-C	C=CC[C]=O + Brc1c[c]ccc1	4.222
C-Br	C=CCC(=O)c1c[c]ccc1 + [Br]	3.543
C-H	[CH]=CCC(=O)c1cccc(Br)c1 + [H]	4.820
C-H	C=[C]CC(=O)c1cccc(Br)c1 + [H]	4.686
C-H	C=C[CH]C(=O)c1cccc(Br)c1 + [H]	3.499
C-H	C=CCC(=O)c1[c]ccc(Br)c1 + [H]	4.883
C-H	C=CCC(=O)c1c[c]cc(Br)c1 + [H]	4.893
C-H	C=CCC(=O)c1cc[c]c(Br)c1 + [H]	4.952
C-H	C=CCC(=O)c1[c]c(Br)ccc1 + [H]	4.892

**CN(C)c1ccc(-c2ccc(Cl)cc2)s1**

bond	radicals formed	enthalpy of homolysis (eV)
C-N	[CH3] + C[N]c1ccc(-c2ccc(Cl)cc2)s1	2.582
C-N	C[N]C + Clc1ccc(-c2cc[c]s2)cc1	4.290
C-C	CN(C)c1cc[c]s1 + Clc1cc[c]cc1	5.395
C-Cl	CN(C)c1ccc(-c2cc[c]cc2)s1 + [Cl]	4.222
C-H	[CH2]N(C)c1ccc(-c2ccc(Cl)cc2)s1 + [H]	3.911
C-H	CN(C)c1[c]cc(-c2ccc(Cl)cc2)s1 + [H]	5.016
C-H	CN(C)c1c[c]c(-c2ccc(Cl)cc2)s1 + [H]	4.956
C-H	CN(C)c1ccc(-c2[c]cc(Cl)cc2)s1 + [H]	4.882
C-H	CN(C)c1ccc(-c2c[c]c(Cl)cc2)s1 + [H]	4.952

**O=C(C=CCBr)CO**

bond	radicals formed	enthalpy of homolysis (eV)
C-C	O=[C]CO + [CH]=CCBr	4.294
C-C	[CH]=CC(=O)CO + [CH2]Br	4.354
C-Br	[CH2]C=CC(=O)CO + [Br]	2.260
C-C	O=[C]C=CCBr + [CH2]O	3.574
C-O	[CH2]C(=O)C=CCBr + [OH]	3.888
C-H	O=C([C]=CCBr)CO + [H]	4.780
C-H	O=C(C=[C]CBr)CO + [H]	4.702
C-H	O=C(C=C[CH]Br)CO + [H]	3.553
C-H	O=C([CH]O)C=CCBr + [H]	3.442
O-H	[O]CC(=O)C=CCBr + [H]	4.693